## Computed deprotonation enthalpies of FCNc1cccc(Br)c1 (isolated molecules, 298.15 K, machine-learned potential, ±2 kJ/mol)

ion formed: atom; deprotonation enthalpy (kJ/mol)
- FC[N-]c1cccc(Br)c1: N; 1467.1